## Proton affinities of CC1C(O)CCSCCC1CNc1ncc[nH]1, calculated (gas phase, 298.15 K, from a machine-learned potential, ±0.6 kcal/mol)

ion formed: atom, proton affinity (kcal/mol)
- CC1C(O)CCSCCC1CNc1[nH]cc[nH+]1: N, 243.1
- CC1C(O)CCSCCC1C[NH2+]c1ncc[nH]1: N, 225.9
- CC1C(O)CC[SH+]CCC1CNc1ncc[nH]1: S, 213.9